Calculated vibrations of CN(CC(F)(F)F)c1nnns1, C4H5F3N4S (gas phase, harmonic)

Harmonic vibrations (cm^-1): 41, 43, 72, 129, 153, 203, 212, 279, 297, 338, 408, 483, 525, 537, 566, 584, 638, 660, 700, 724, 846, 928, 948, 1011, 1103, 1138, 1154, 1199, 1212, 1256, 1306, 1315, 1356, 1377, 1432, 1465, 1471, 1496, 1517, 1584, 3031, 3083, 3099, 3150, 3158
Zero-point energy: 68.9 kcal/mol
Entropy at 298.15 K (vibrations below 60 cm^-1 counted as 60): 443.1 J/(mol K)
Rotational constants (GHz): 1.754, 0.506, 0.440